**Computed enthalpies of isomers (isolated molecules, 298.15 K, from a machine-learned potential, ±0.011 eV)**

**C16H16N4O2SSi**

| isomer | relative enthalpy (eV) |
| --- | --- |
| C[Si](C)(C)/C(C#C[N+](=O)[O-])=C/c1ccc(/C=N/c2cscn2)cn1 | 0.000 |
| C[Si](C)(C)/C(C#C[N+](=O)[O-])=C\c1ccc(/C=N\c2cscn2)cn1 | 0.363 |
| C[Si](C)(C)/C(C#C[N+](=O)[O-])=C/c1ccc(/C=N\c2cscn2)cn1 | 0.322 |
| C[Si](C)(C)/C(C#C[N+](=O)[O-])=C\c1ccc(/C=N/c2cscn2)cn1 | 0.040 |

**C7H13ClO2S**

| isomer | relative enthalpy (eV) |
| --- | --- |
| CS(=O)(=O)[C@H]1CCC[C@@H](Cl)C1 | 0.022 |
| CS(=O)(=O)[C@H]1CCC[C@H](Cl)C1 | 0.000 |

**C9H14F3NOS**

| isomer | relative enthalpy (eV) |
| --- | --- |
| FC(F)(F)O[C@H]1CCN[C@H]2CSCC[C@@H]21 | 0.000 |
| FC(F)(F)O[C@H]1CCN[C@H]2CSCC[C@H]21 | 0.071 |
| FC(F)(F)O[C@H]1CCN[C@@H]2CSCC[C@@H]21 | 0.139 |
| FC(F)(F)O[C@H]1CCN[C@@H]2CSCC[C@H]21 | 0.023 |